Tautomeric equilibria (calculated, isolated molecules, 298.15 K, machine-learned potential, ±0.4 kcal/mol):

tautomer A: tautomer B, ΔH (A to B) (kcal/mol), ΔG (A to B) (kcal/mol)
CCNS(=O)(=O)CC=O: CCNS(=O)(=O)C=CO, 1.9, 2.9